Relaxed molecules, computed positions (bohr). Atoms in the order of the SMILES, hydrogens last

# C=CC[C@@H]1C(=O)NC(=O)[C@H]1C(=O)OC

Bonds of each atom but hydrogen, with their lengths:
C1: C2 2.517, H15 2.046, H16 2.040
C2: C1 2.517, C3 2.827, H17 2.050
C3: C2 2.827, C4 2.883, H18 2.064, H19 2.063
C4: C3 2.883, C5 2.866, C10 2.885, H20 2.069
C5: C4 2.866, O6 2.274, N7 2.620
O6: C5 2.274
N7: C5 2.620, C8 2.611, H21 1.903
C8: N7 2.611, O9 2.271, C10 2.894
O9: C8 2.271
C10: C4 2.885, C8 2.894, C11 2.853, H22 2.061
C11: C10 2.853, O12 2.278, O13 2.515
O12: C11 2.278
O13: C11 2.515, C14 2.711
C14: O13 2.711, H23 2.051, H24 2.053, H25 2.049

Double bonds: C1=C2, C5=O6, C8=O9, C11=O12

atom x y z
C1 1.934 4.012 3.525
C2 2.265 3.711 1.048
C3 0.202 3.952 -0.870
C4 -0.291 1.430 -2.177
C5 -2.257 1.623 -4.253
O6 -2.461 3.253 -5.826
N7 -3.808 -0.479 -4.054
C8 -3.304 -2.011 -2.001
O9 -4.329 -3.984 -1.538
C10 -1.263 -0.667 -0.451
C11 0.741 -2.520 0.381
O12 2.612 -3.005 -0.824
O13 0.155 -3.564 2.593
C14 1.907 -5.450 3.442
H15 0.106 4.511 4.297
H16 3.478 3.788 4.840
H17 4.118 3.201 0.334
H18 -1.530 4.612 0.038
H19 0.703 5.332 -2.319
H20 1.445 0.763 -3.084
H21 -5.173 -0.880 -5.318
H22 -2.193 0.091 1.225
H23 2.027 -6.969 2.069
H24 3.765 -4.617 3.704
H25 1.155 -6.132 5.222

# O=C=C(CC(F)F)B(O)O

Bonds of each atom but hydrogen, with their lengths:
O1: C2 2.184
C2: O1 2.184, C3 2.496
C3: C2 2.496, C4 2.859, B8 2.927
C4: C3 2.859, C5 2.850, H11 2.063, H12 2.058
C5: C4 2.850, F6 2.593, F7 2.552, H13 2.058
F6: C5 2.593
F7: C5 2.552
B8: C3 2.927, O9 2.576, O10 2.576
O9: B8 2.576, H14 1.811
O10: B8 2.576, H15 1.811

Double bonds: O1=C2, C2=C3

atom x y z
O1 3.219 -3.651 3.391
C2 2.117 -2.458 1.931
C3 0.895 -1.087 0.240
C4 -1.949 -1.332 0.073
C5 -3.374 0.813 1.293
F6 -2.805 3.050 0.111
F7 -2.708 1.082 3.742
B8 2.568 0.604 -1.466
O9 5.114 0.212 -1.430
O10 1.608 2.419 -3.021
H11 -2.538 -1.414 -1.902
H12 -2.604 -3.070 0.960
H13 -5.417 0.585 1.201
H14 5.995 1.411 -2.463
H15 -0.118 2.834 -2.661

# C#CCC(=O)C[C@@H](O)C(C)C

Bonds of each atom but hydrogen, with their lengths:
C1: C2 2.277, H12 2.007
C2: C1 2.277, C3 2.756
C3: C2 2.756, C4 2.882, H13 2.068, H14 2.055
C4: C3 2.882, O5 2.292, C6 2.844
O5: C4 2.292
C6: C4 2.844, C7 2.874, H15 2.066, H16 2.068
C7: C6 2.874, O8 2.681, C9 2.884, H17 2.073
O8: C7 2.681, H18 1.819
C9: C7 2.884, C10 2.883, C11 2.880, H19 2.070
C10: C9 2.883, H20 2.059, H21 2.058, H22 2.059
C11: C9 2.880, H23 2.058, H24 2.059, H25 2.060

Double bond: C4=O5
Triple bond: C1#C2

C7 [C@@H]: H17, O8, C9 clockwise seen from C6

atom x y z
C1 6.554 2.311 -3.754
C2 4.626 1.528 -4.678
C3 2.287 0.553 -5.762
C4 0.527 -0.721 -3.868
O5 -0.796 -2.460 -4.561
C6 0.467 0.295 -1.212
C7 -1.749 -0.713 0.315
O8 -1.531 -3.364 0.653
C9 -1.960 0.512 2.917
C10 0.358 0.022 4.559
C11 -4.350 -0.391 4.246
H12 8.260 3.000 -2.953
H13 1.214 2.115 -6.590
H14 2.666 -0.791 -7.270
H15 2.256 -0.232 -0.322
H16 0.458 2.361 -1.295
H17 -3.493 -0.297 -0.725
H18 -1.632 -4.089 -1.012
H19 -2.123 2.549 2.589
H20 2.068 0.842 3.758
H21 0.089 0.844 6.426
H22 0.654 -2.003 4.782
H23 -4.236 -2.412 4.617
H24 -4.594 0.587 6.041
H25 -6.021 -0.047 3.092

# C=C(C)c1ccc(Br)cc1

Bonds of each atom but hydrogen, with their lengths:
C1: C2 2.530, H11 2.042, H12 2.042
C2: C1 2.530, C3 2.840, C4 2.798
C3: C2 2.840, H13 2.061, H14 2.060, H15 2.055
C4: C2 2.798, C5 2.642, C10 2.645
C5: C4 2.642, C6 2.627, H16 2.041
C6: C5 2.627, C7 2.620, H17 2.041
C7: C6 2.620, Br8 3.567, C9 2.627
Br8: C7 3.567
C9: C7 2.627, C10 2.620, H18 2.040
C10: C4 2.645, C9 2.620, H19 2.043

Double bond: C1=C2
Aromatic bonds: C4:C5, C4:C10, C5:C6, C6:C7, C7:C9, C9:C10

atom x y z
C1 -1.597 -3.713 -2.645
C2 0.231 -2.087 -2.002
C3 2.759 -2.154 -3.295
C4 -0.166 -0.144 -0.028
C5 1.188 2.124 -0.064
C6 0.801 3.978 1.756
C7 -0.946 3.553 3.662
Br8 -1.478 6.044 6.159
C9 -2.295 1.302 3.775
C10 -1.890 -0.524 1.941
H11 -3.456 -3.635 -1.804
H12 -1.271 -5.141 -4.068
H13 3.053 -0.473 -4.451
H14 4.293 -2.230 -1.922
H15 2.892 -3.792 -4.528
H16 2.553 2.476 -1.540
H17 1.846 5.730 1.695
H18 -3.623 0.979 5.290
H19 -2.902 -2.294 2.067

# C=C[C@@H](N/C=C/N)c1ccc(OC)cc1

Bonds of each atom but hydrogen, with their lengths:
C1: C2 2.514, H16 2.043, H17 2.045
C2: C1 2.514, C3 2.839, H18 2.050
C3: C2 2.839, N4 2.747, C8 2.868, H19 2.080
N4: C3 2.747, C5 2.663, H20 1.907
C5: N4 2.663, C6 2.528, H21 2.048
C6: C5 2.528, N7 2.670, H22 2.043
N7: C6 2.670, H23 1.907, H24 1.908
C8: C3 2.868, C9 2.621, C15 2.637
C9: C8 2.621, C10 2.636, H25 2.048
C10: C9 2.636, C11 2.630, H26 2.037
C11: C10 2.630, O12 2.572, C14 2.637
O12: C11 2.572, C13 2.670
C13: O12 2.670, H27 2.064, H28 2.063, H29 2.047
C14: C11 2.637, C15 2.616, H30 2.044
C15: C8 2.637, C14 2.616, H31 2.042

Double bonds: C1=C2, C5=C6
Aromatic bonds: C8:C9, C8:C15, C9:C10, C10:C11, C11:C14, C14:C15

C3 [C@@H]: H19, N4, C8 clockwise seen from C2
C5=C6 E: N4 and N7 on opposite sides

atom x y z
C1 -4.388 1.605 -5.793
C2 -3.987 0.106 -3.815
C3 -2.976 1.016 -1.323
N4 -4.862 0.522 0.612
C5 -4.595 1.764 2.952
C6 -2.565 3.036 3.760
N7 -2.441 4.325 6.095
C8 -0.495 -0.301 -0.745
C9 1.737 0.633 -1.753
C10 4.047 -0.567 -1.338
C11 4.113 -2.752 0.124
O12 6.251 -4.078 0.661
C13 8.529 -3.174 -0.399
C14 1.880 -3.708 1.150
C15 -0.396 -2.495 0.714
H16 -5.098 0.871 -7.562
H17 -4.000 3.611 -5.696
H18 -4.375 -1.904 -3.932
H19 -2.592 3.054 -1.478
H20 -6.619 0.757 -0.091
H21 -6.225 1.562 4.175
H22 -0.891 3.228 2.604
H23 -0.826 3.948 7.037
H24 -3.921 3.915 7.228
H25 1.694 2.333 -2.894
H26 5.745 0.216 -2.147
H27 8.975 -1.280 0.288
H28 8.433 -3.146 -2.460
H29 9.989 -4.479 0.199
H30 1.975 -5.402 2.289
H31 -2.123 -3.218 1.530

# CC(=O)O[C@H]1CC[C@@H](CF)CC1

Bonds of each atom but hydrogen, with their lengths:
C1: C2 2.835, H13 2.046, H14 2.055, H15 2.058
C2: C1 2.835, O3 2.275, O4 2.543
O3: C2 2.275
O4: C2 2.543, C5 2.734
C5: O4 2.734, C6 2.878, C12 2.892, H16 2.057
C6: C5 2.878, C7 2.880, H17 2.058, H18 2.063
C7: C6 2.880, C8 2.907, H19 2.058, H20 2.064
C8: C7 2.907, C9 2.854, C11 2.904, H21 2.064
C9: C8 2.854, F10 2.627, H22 2.060, H23 2.065
F10: C9 2.627
C11: C8 2.904, C12 2.876, H24 2.059, H25 2.069
C12: C5 2.892, C11 2.876, H26 2.055, H27 2.064

Double bond: C2=O3

C8 [C@@H]: H21, C9, C11 clockwise seen from C7

atom x y z
C1 -2.745 -0.721 7.238
C2 -1.999 1.070 5.171
O3 -2.616 3.256 5.039
O4 -0.528 -0.092 3.452
C5 0.318 1.459 1.366
C6 2.656 0.157 0.308
C7 3.029 0.902 -2.449
C8 0.878 -0.153 -4.096
C9 1.547 -2.711 -5.171
F10 3.600 -2.518 -6.798
C11 -1.589 -0.386 -2.581
C12 -1.769 1.710 -0.620
H13 -3.857 0.280 8.634
H14 -1.063 -1.522 8.106
H15 -3.837 -2.274 6.444
H16 0.779 3.316 2.122
H17 4.304 0.627 1.448
H18 2.389 -1.883 0.453
H19 4.838 0.224 -3.158
H20 3.080 2.960 -2.596
H21 0.566 1.120 -5.691
H22 -0.023 -3.500 -6.247
H23 2.071 -4.033 -3.674
H24 -3.207 -0.339 -3.853
H25 -1.654 -2.214 -1.614
H26 -3.596 1.728 0.321
H27 -1.575 3.540 -1.554